Proton affinities, calculated (isolated molecules, 298.15 K, from a machine-learned potential, ±0.6 kcal/mol):

O=C(O)C(F)C(=O)O

ion formed: atom | proton affinity (kcal/mol)
O=C(O)C(F)C(O)=[OH+]: O | 188.9

O=[N+]([O-])C1CN([N+](=O)[O-])CCO1

O=[N+]([O-])C1CN([N+](=O)[O-])CC[OH+]1: O | 175.3

CS(=O)(=O)CNS(=O)(=O)c1cccc(C(N)=O)c1

CS(=O)(=O)CNS(=O)(=O)c1cccc(C(N)=[OH+])c1: O | 220.5
CS(=O)(=O)CNS(=O)(=[OH+])c1cccc(C(N)=O)c1: O | 201.2

FC(F)(F)C1(S)CCc2cnsc2CC1

FC(F)(F)C1(S)CCc2c[nH+]sc2CC1: N | 216.0
FC(F)(F)C1([SH2+])CCc2cnsc2CC1: S | 181.1

C#Cc1ccc2nc(C(=O)O)[nH]c2c1

C#Cc1ccc2[nH+]c(C(=O)O)[nH]c2c1: N | 219.8
C#Cc1ccc2nc(C(O)=[OH+])[nH]c2c1: O | 198.4
C#Cc1ccc2nc(C(=O)[OH2+])[nH]c2c1: O | 179.1

Nc1cnc(O)nc1

Nc1cnc(O)[nH+]c1: N | 219.9
[NH3+]c1cnc(O)nc1: N | 199.7
Nc1cnc([OH2+])nc1: O | 182.1

CS(=O)C1CCC([SiH3])C1=O

CS(=[OH+])C1CCC([SiH3])C1=O: O | 216.6

N#Cc1cscc1-c1ccccc1

[NH+]#Cc1cscc1-c1ccccc1: N | 197.6

OCC(Cc1cccs1)C1CCC1

[OH2+]CC(Cc1cccs1)C1CCC1: O | 199.3

OC(Cl)c1ccncc1

OC(Cl)c1cc[nH+]cc1: N | 223.0
[OH2+]C(Cl)c1ccncc1: O | 174.7